Calculated enthalpies of homolysis of CC(=O)CNS(=O)(=O)c1cccc(C(=O)O)c1 (isolated molecules, 298.15 K, ±3 kJ/mol):

bond: radicals formed, enthalpy of homolysis (kJ/mol)
- C-H: CC(=O)CNS(=O)(=O)c1[c]ccc(C(=O)O)c1 + [H], 482
- C-H: CC(=O)CNS(=O)(=O)c1[c]c(C(=O)O)ccc1 + [H], 482
- C-H: CC(=O)CNS(=O)(=O)c1cc[c]c(C(=O)O)c1 + [H], 478
- C-H: CC(=O)CNS(=O)(=O)c1c[c]cc(C(=O)O)c1 + [H], 475
- O-H: CC(=O)CNS(=O)(=O)c1cccc(C([O])=O)c1 + [H], 462
- C-O: CC(=O)CNS(=O)(=O)c1cccc([C]=O)c1 + [OH], 462
- C-C: CC(=O)CNS(=O)(=O)c1c[c]ccc1 + O=[C]O, 448
- N-H: CC(=O)C[N]S(=O)(=O)c1cccc(C(=O)O)c1 + [H], 438
- C-H: [CH2]C(=O)CNS(=O)(=O)c1cccc(C(=O)O)c1 + [H], 406
- C-C: [CH3] + O=[C]CNS(=O)(=O)c1cccc(C(=O)O)c1, 368
- C-S: CC(=O)CN[S](=O)=O + O=C(O)c1c[c]ccc1, 360
- C-N: [CH2]C(C)=O + [NH]S(=O)(=O)c1cccc(C(=O)O)c1, 360
- C-H: CC(=O)[CH]NS(=O)(=O)c1cccc(C(=O)O)c1 + [H], 351
- C-C: C[C]=O + [CH2]NS(=O)(=O)c1cccc(C(=O)O)c1, 338
- N-S: CC(=O)C[NH] + O=C(O)c1cccc([S](=O)=O)c1, 319